Conformers (calculated, isolated molecules, atoms numbered as in the SMILES, hydrogens last, from a machine-learned potential, ±0.4 kJ/mol)

CC(C)CC(O)(O)[N+](=O)[O-]:

{"conformer": "1", "shape": "C1-C2-C4-C5 -176°; C2-C4-C5-O6 170°; C4-C5-O6-H20 -161°; C4-C5-O7-H21 -139°; C4-C5-N8-O9 142°; hydrogen bond O7-H···O9 1.89 Å", "delta_e_kj_per_mol": 0.00}
{"conformer": "2", "shape": "C1-C2-C4-C5 -173°; C2-C4-C5-O6 47°; C4-C5-O6-H20 138°; C4-C5-O7-H21 160°; C4-C5-N8-O9 40°; hydrogen bond O6-H···O10 1.90 Å", "delta_e_kj_per_mol": 1.99}
{"conformer": "3", "shape": "C1-C2-C4-C5 -61°; C2-C4-C5-O6 -172°; C4-C5-O6-H20 64°; C4-C5-O7-H21 164°; C4-C5-N8-O9 39°", "delta_e_kj_per_mol": 4.31}
{"conformer": "4", "shape": "C1-C2-C4-C5 51°; C2-C4-C5-O6 172°; C4-C5-O6-H20 54°; C4-C5-O7-H21 -168°; C4-C5-N8-O9 136°", "delta_e_kj_per_mol": 7.36}

CC(C)CC(O)(O)c1ccc([N+](=O)[O-])cc1:

{"conformer": "1", "shape": "C1-C2-C4-C5 -170°; C2-C4-C5-O6 -68°; C4-C5-O6-H26 -52°; C4-C5-O7-H27 178°; C4-C5-C8-C9 72°", "delta_e_kj_per_mol": 0.00}
{"conformer": "2", "shape": "C1-C2-C4-C5 -90°; C2-C4-C5-O6 -61°; C4-C5-O6-H26 -56°; C4-C5-O7-H27 -180°; C4-C5-C8-C9 -104°", "delta_e_kj_per_mol": 1.12}
{"conformer": "3", "shape": "C1-C2-C4-C5 -145°; C2-C4-C5-O6 -176°; C4-C5-O6-H26 -52°; C4-C5-O7-H27 174°; C4-C5-C8-C9 96°", "delta_e_kj_per_mol": 2.54}
{"conformer": "4", "shape": "C1-C2-C4-C5 172°; C2-C4-C5-O6 73°; C4-C5-O6-H26 179°; C4-C5-O7-H27 57°; C4-C5-C8-C9 100°", "delta_e_kj_per_mol": 3.83}

CC(N)(O)O:

{"conformer": "1", "shape": "C1-C2-N3-H9 59°; C1-C2-O4-H11 169°; C1-C2-O5-H12 -169°", "delta_e_kj_per_mol": 0.00}
{"conformer": "2", "shape": "C1-C2-N3-H9 170°; C1-C2-O4-H11 77°; C1-C2-O5-H12 77°", "delta_e_kj_per_mol": 4.41}

CC(O)(O)Br:

{"conformer": "1", "shape": "C1-C2-O3-H9 -166°; C1-C2-O4-H10 173°", "delta_e_kj_per_mol": 0.00}
{"conformer": "2", "shape": "C1-C2-O3-H9 180°; C1-C2-O4-H10 62°", "delta_e_kj_per_mol": 5.19}
{"conformer": "3", "shape": "C1-C2-O3-H9 40°; C1-C2-O4-H10 -39°", "delta_e_kj_per_mol": 33.23}

CC(O)(O)C(=O)O:

{"conformer": "1", "shape": "C1-C2-O3-H11 -155°; C1-C2-O4-H12 -138°; C1-C2-C5-O6 137°; C2-C5-O7-H13 -177°; hydrogen bond O4-H···O6 2.03 Å", "delta_e_kj_per_mol": 0.00}
{"conformer": "2", "shape": "C1-C2-O3-H11 152°; C1-C2-O4-H12 100°; C1-C2-C5-O6 -90°; C2-C5-O7-H13 10°; hydrogen bond O4-H···O6 2.13 Å; hydrogen bond O7-H···O3 2.06 Å", "delta_e_kj_per_mol": 1.66}
{"conformer": "3", "shape": "C1-C2-O3-H11 -176°; C1-C2-O4-H12 -54°; C1-C2-C5-O6 -13°; C2-C5-O7-H13 179°", "delta_e_kj_per_mol": 4.49}
{"conformer": "4", "shape": "C1-C2-O3-H11 -115°; C1-C2-O4-H12 -60°; C1-C2-C5-O6 94°; C2-C5-O7-H13 -12°; hydrogen bond O3-H···O6 2.12 Å; hydrogen bond O7-H···O4 2.01 Å", "delta_e_kj_per_mol": 5.94}
{"conformer": "5", "shape": "C1-C2-O3-H11 172°; C1-C2-O4-H12 -173°; C1-C2-C5-O6 0°; C2-C5-O7-H13 180°", "delta_e_kj_per_mol": 6.56}

CC(O)(O)C(F)F:

{"conformer": "1", "shape": "C1-C2-O3-H11 -174°; C1-C2-O4-H12 -63°; C1-C2-C5-F6 168°", "delta_e_kj_per_mol": 0.00}
{"conformer": "2", "shape": "C1-C2-O3-H11 53°; C1-C2-O4-H12 -178°; C1-C2-C5-F6 -178°", "delta_e_kj_per_mol": 4.03}
{"conformer": "3", "shape": "C1-C2-O3-H11 48°; C1-C2-O4-H12 -171°; C1-C2-C5-F6 57°", "delta_e_kj_per_mol": 5.45}